## Calculated conformers (isolated molecules, atoms numbered as in the SMILES, hydrogens last, machine-learned potential, ±0.004 eV)

### C=C(C)COCOCCCO

{"conformer": "1", "shape": "C1-C2-C4-O5 0°; C2-C4-O5-C6 -178°; C4-O5-C6-O7 -67°; O5-C6-O7-C8 -70°; C6-O7-C8-C9 -87°; hydrogen bond O11-H···O7 2.02 Å", "delta_e_ev": 0.000}
{"conformer": "2", "shape": "C1-C2-C4-O5 -120°; C2-C4-O5-C6 70°; C4-O5-C6-O7 64°; O5-C6-O7-C8 66°; C6-O7-C8-C9 -180°", "delta_e_ev": 0.037}
{"conformer": "3", "shape": "C1-C2-C4-O5 126°; C2-C4-O5-C6 -180°; C4-O5-C6-O7 66°; O5-C6-O7-C8 67°; C6-O7-C8-C9 -175°", "delta_e_ev": 0.044}
{"conformer": "4", "shape": "C1-C2-C4-O5 4°; C2-C4-O5-C6 179°; C4-O5-C6-O7 -66°; O5-C6-O7-C8 -80°; C6-O7-C8-C9 81°; hydrogen bond O11-H···O5 1.92 Å", "delta_e_ev": 0.045}
{"conformer": "5", "shape": "C1-C2-C4-O5 -125°; C2-C4-O5-C6 -174°; C4-O5-C6-O7 68°; O5-C6-O7-C8 66°; C6-O7-C8-C9 179°", "delta_e_ev": 0.049}

### Cc1ccc([C@@H](N)CN(C)C)cc1

{"conformer": "1", "shape": "C4-C5-C6-N7 144°; C5-C6-N7-H20 170°; C5-C6-C8-N9 -179°; C6-C8-N9-C10 -74°", "delta_e_ev": 0.000}
{"conformer": "2", "shape": "C4-C5-C6-N7 158°; C5-C6-N7-H20 71°; C5-C6-C8-N9 -66°; C6-C8-N9-C10 -137°", "delta_e_ev": 0.092}
{"conformer": "3", "shape": "C4-C5-C6-N7 116°; C5-C6-N7-H20 156°; C5-C6-C8-N9 -178°; C6-C8-N9-C10 -73°", "delta_e_ev": 0.097}
{"conformer": "4", "shape": "C4-C5-C6-N7 144°; C5-C6-N7-H20 -57°; C5-C6-C8-N9 66°; C6-C8-N9-C10 -159°", "delta_e_ev": 0.113}
{"conformer": "5", "shape": "C4-C5-C6-N7 139°; C5-C6-N7-H20 -56°; C5-C6-C8-N9 63°; C6-C8-N9-C10 -96°", "delta_e_ev": 0.126}

### C#CC/C=C/C=C/CC(C)=O

{"conformer": "1", "shape": "C2-C3-C4-C5 -1°; C4-C5-C6-C7 179°; C6-C7-C8-C9 -113°; C7-C8-C9-C10 81°", "delta_e_ev": 0.000}
{"conformer": "2", "shape": "C2-C3-C4-C5 124°; C4-C5-C6-C7 -180°; C6-C7-C8-C9 114°; C7-C8-C9-C10 -83°", "delta_e_ev": 0.025}
{"conformer": "3", "shape": "C2-C3-C4-C5 123°; C4-C5-C6-C7 179°; C6-C7-C8-C9 -116°; C7-C8-C9-C10 83°", "delta_e_ev": 0.027}
{"conformer": "4", "shape": "C2-C3-C4-C5 123°; C4-C5-C6-C7 -180°; C6-C7-C8-C9 131°; C7-C8-C9-C10 -165°", "delta_e_ev": 0.032}
{"conformer": "5", "shape": "C2-C3-C4-C5 0°; C4-C5-C6-C7 -179°; C6-C7-C8-C9 21°; C7-C8-C9-C10 79°", "delta_e_ev": 0.040}

### C#CC/C=C/C=C\CC(C)=O

{"conformer": "1", "shape": "C2-C3-C4-C5 -1°; C4-C5-C6-C7 -178°; C6-C7-C8-C9 103°; C7-C8-C9-C10 -81°", "delta_e_ev": 0.000}
{"conformer": "2", "shape": "C2-C3-C4-C5 -1°; C4-C5-C6-C7 177°; C6-C7-C8-C9 86°; C7-C8-C9-C10 58°", "delta_e_ev": 0.037}
{"conformer": "3", "shape": "C2-C3-C4-C5 124°; C4-C5-C6-C7 179°; C6-C7-C8-C9 -105°; C7-C8-C9-C10 81°", "delta_e_ev": 0.044}
{"conformer": "4", "shape": "C2-C3-C4-C5 123°; C4-C5-C6-C7 179°; C6-C7-C8-C9 75°; C7-C8-C9-C10 67°", "delta_e_ev": 0.046}
{"conformer": "5", "shape": "C2-C3-C4-C5 122°; C4-C5-C6-C7 -179°; C6-C7-C8-C9 105°; C7-C8-C9-C10 -82°", "delta_e_ev": 0.048}

### N#C/C=C/[C@@H]1C[C@H]1C(N)=O

{"conformer": "1", "shape": "C3-C4-C5-C6 -149°; C6-C7-C8-N9 -150°; C7-C8-N9-H17 -175°", "delta_e_ev": 0.000}
{"conformer": "2", "shape": "C3-C4-C5-C6 -17°; C6-C7-C8-N9 -147°; C7-C8-N9-H17 1°", "delta_e_ev": 0.059}
{"conformer": "3", "shape": "C3-C4-C5-C6 -19°; C6-C7-C8-N9 26°; C7-C8-N9-H17 -173°", "delta_e_ev": 0.229}

### N#C/C=C\[C@@H]1C[C@@H]1C(N)=O

{"conformer": "1", "shape": "C3-C4-C5-C6 -149°; C6-C7-C8-N9 161°; C7-C8-N9-H17 7°", "delta_e_ev": 0.000}
{"conformer": "2", "shape": "C3-C4-C5-C6 -8°; C6-C7-C8-N9 10°; C7-C8-N9-H17 2°", "delta_e_ev": 0.229}